Distorted molecules, calculated positions (Å), displacements from the relaxed shape (Å), forces (kcal/mol/Å, ±0.2) and work on the way back, half of force times distance (kcal/mol). Atoms in the order of the SMILES, hydrogens last

Fc1ccc([C@H]2CCC=C2CCl)cc1:

26
positions, displacements, forces, work
F 1.085 -0.372 -4.670 -0.029 -0.007 0.003 4.2 -9.6 -0.7 0.0
C 0.665 -0.214 -3.406 -0.008 -0.023 0.010 5.9 19.3 -34.2 0.4
C -0.014 0.905 -3.108 -0.013 -0.066 -0.011 -26.2 44.4 68.5 1.7
C -0.427 1.113 -1.740 0.020 -0.029 0.050 -6.6 38.8 -78.7 2.6
C -0.193 0.163 -0.815 0.038 -0.003 0.005 -63.2 67.3 98.3 1.1
C -0.690 0.396 0.663 0.000 0.026 0.061 35.1 -103.2 -34.0 2.4
C -1.681 -0.772 1.182 -0.006 -0.071 0.059 -13.2 68.2 -36.4 3.5
C -1.352 -0.871 2.654 -0.009 0.015 0.039 74.3 -108.5 -63.2 2.4
C 0.078 -0.374 2.683 0.006 0.013 -0.024 -21.0 -72.9 139.3 2.2
C 0.432 0.267 1.673 -0.001 -0.030 0.055 44.5 92.0 -121.6 4.7
C 1.763 0.975 1.451 0.031 -0.002 0.044 -56.9 11.9 10.8 0.7
Cl 1.485 2.801 1.303 -0.014 0.040 -0.002 5.9 -23.7 8.1 0.5
C 0.444 -0.924 -1.147 -0.013 0.069 0.036 64.8 -116.0 0.8 4.4
C 0.943 -1.087 -2.435 0.028 0.096 0.047 31.3 -125.6 3.4 5.5
H -0.119 1.716 -3.772 0.046 -0.007 0.084 -6.8 11.9 -21.7 1.1
H -0.957 2.049 -1.518 0.008 -0.003 0.002 7.8 -12.1 1.0 -0.1
H -1.109 1.314 0.679 0.033 -0.051 0.013 -34.0 69.7 7.0 2.3
H -1.442 -1.638 0.590 0.047 -0.003 -0.003 -2.7 -11.7 0.9 0.0
H -2.737 -0.406 0.961 -0.025 0.018 0.014 27.5 -20.4 7.8 0.5
H -1.457 -1.962 2.950 -0.003 -0.042 0.009 1.0 33.7 6.1 0.7
H -1.948 -0.259 3.126 0.043 0.021 -0.126 -71.3 65.8 71.4 5.3
H 0.732 -0.482 3.568 0.034 0.038 -0.012 -11.4 -2.6 -10.3 0.2
H 2.439 0.726 2.220 0.018 -0.072 -0.007 17.8 6.6 23.8 0.2
H 2.178 0.724 0.532 -0.015 0.031 0.068 15.0 -10.0 -37.2 1.5
H 0.617 -1.746 -0.369 -0.031 0.011 0.071 -3.3 28.5 -29.6 0.8
H 1.411 -2.134 -2.761 -0.039 -0.060 0.012 -18.4 58.3 20.5 1.3

Sum of the work: 45.9 kcal/mol. Energy above the relaxed shape: 44.9 kcal/mol

COc1ccc([C@H](CC=O)CC(F)(F)F)cc1:

30
positions, displacements, forces, work
C 0.661 -3.517 3.349 -0.047 0.001 0.019 40.9 -21.7 -14.5 1.1
O 0.003 -2.305 3.334 -0.028 -0.028 -0.004 -12.9 37.2 -17.2 0.3
C 0.114 -1.512 2.184 0.002 0.012 -0.025 -11.8 -18.8 46.7 0.7
C 0.826 -1.894 1.089 -0.003 -0.015 0.016 24.3 -12.5 -30.6 0.2
C 0.849 -1.045 -0.020 0.012 -0.023 0.008 -9.6 16.4 -7.6 0.3
C 0.122 0.173 -0.004 -0.024 -0.007 0.018 47.2 -19.3 -42.7 0.9
C 0.175 1.096 -1.205 0.001 0.001 0.019 -4.4 -0.2 -18.5 0.2
C 0.791 2.466 -0.862 0.031 0.010 -0.013 -49.1 6.3 9.5 0.8
C 1.180 3.323 -2.043 0.005 0.017 -0.025 10.8 27.0 90.5 0.9
O 1.136 2.981 -3.151 0.016 0.023 0.021 -5.9 -29.0 -92.9 1.4
C -1.237 1.298 -1.854 -0.032 0.007 0.008 44.7 -10.3 -22.3 0.8
C -1.769 0.013 -2.480 0.010 -0.036 0.009 -6.2 46.3 -1.8 0.9
F -2.878 0.347 -3.182 0.025 0.010 -0.020 -3.6 -13.0 7.4 0.2
F -0.929 -0.506 -3.363 0.000 0.002 0.000 8.2 -9.9 0.2 0.0
F -2.070 -0.896 -1.569 0.024 -0.002 0.025 -6.3 -10.0 -3.0 0.1
C -0.532 0.526 1.127 0.036 0.007 -0.006 -36.1 23.2 19.0 0.6
C -0.564 -0.300 2.210 0.024 0.015 -0.024 -19.2 -11.4 50.7 0.9
H 0.511 -3.973 4.322 -0.007 -0.004 0.025 -6.6 -0.2 -0.8 0.0
H 1.774 -3.399 3.229 -0.009 -0.018 0.033 -18.5 1.4 2.3 -0.1
H 0.351 -4.197 2.534 0.024 -0.027 -0.008 -3.7 5.0 9.5 0.1
H 1.392 -2.830 1.054 0.016 -0.022 0.030 -7.8 10.0 1.3 0.2
H 1.405 -1.326 -0.926 0.015 -0.014 -0.014 -6.8 3.1 11.8 0.2
H 0.829 0.640 -1.975 0.001 -0.014 0.003 -8.8 3.5 8.4 0.0
H 1.619 2.327 -0.207 -0.031 0.002 0.019 20.4 0.7 10.4 0.2
H 0.033 3.051 -0.251 -0.033 0.010 -0.013 19.4 -9.5 -13.6 0.3
H 1.561 4.337 -1.783 -0.005 0.032 -0.027 -2.4 -2.6 2.8 0.1
H -1.132 2.035 -2.669 0.007 0.006 -0.010 -3.2 -9.5 6.7 0.1
H -1.926 1.678 -1.145 0.002 0.038 -0.021 -18.1 3.9 16.2 0.1
H -1.157 1.420 1.175 -0.034 -0.028 -0.001 8.3 -1.2 -2.7 0.1
H -1.161 -0.058 3.130 -0.018 -0.001 0.005 17.1 -4.8 -25.1 0.2

Sum of the work: 11.7 kcal/mol. Energy above the relaxed shape: 11.6 kcal/mol

O=C(O)CCc1cccc(CCO)c1:

28
positions, displacements, forces, work
O -0.713 3.721 0.378 -0.031 -0.019 0.029 120.1 147.5 -121.8 5.0
C -1.120 2.921 1.035 0.094 -0.014 -0.033 -155.1 -125.2 118.1 8.4
O -2.510 2.781 1.076 0.044 -0.026 -0.070 -19.7 11.0 -6.5 0.3
C -0.547 1.961 2.022 -0.041 -0.032 0.018 104.5 102.4 16.5 3.6
C 0.923 1.715 1.579 0.008 0.038 0.032 5.2 -46.4 15.9 0.6
C 0.953 0.788 0.364 0.016 -0.014 0.043 3.1 38.9 -21.8 0.7
C 1.094 1.423 -0.908 0.026 0.073 0.047 -13.5 -131.9 -29.0 5.7
C 1.069 0.555 -2.085 0.007 0.029 -0.011 3.7 -3.6 106.6 0.6
C 1.005 -0.822 -1.992 0.083 0.029 -0.060 -27.8 -41.8 58.8 3.5
C 0.784 -1.468 -0.728 -0.002 -0.047 -0.063 26.1 113.1 41.7 4.0
C 0.566 -2.863 -0.510 0.004 0.036 -0.007 22.9 -101.5 -5.6 1.8
C -0.922 -3.224 -0.490 0.004 0.007 -0.058 -22.6 -28.3 97.5 3.0
O -1.651 -2.845 -1.569 -0.035 0.027 0.046 -10.0 29.3 -48.3 0.5
C 0.787 -0.588 0.475 -0.007 -0.009 0.028 2.0 -20.4 -69.8 0.9
H -2.925 3.521 0.543 -0.001 0.053 -0.004 23.0 -29.6 18.1 0.8
H -0.466 2.470 3.051 0.029 -0.013 0.071 -13.1 -12.7 -34.7 1.3
H -1.059 1.115 2.104 0.044 0.028 -0.006 -53.1 -78.6 5.5 2.3
H 1.430 2.660 1.314 -0.009 0.049 -0.034 -4.5 -11.9 12.6 0.5
H 1.434 1.121 2.411 -0.001 -0.052 0.049 -8.0 29.0 -20.4 1.2
H 1.161 2.423 -1.078 -0.009 0.003 -0.014 4.9 61.6 0.9 -0.1
H 1.149 0.910 -3.013 -0.022 -0.046 0.047 7.9 43.3 -77.9 2.9
H 0.948 -1.546 -2.788 0.018 -0.055 0.016 6.5 11.2 -17.9 0.4
H 1.022 -3.525 -1.326 0.020 -0.085 0.015 -11.0 25.2 15.4 1.1
H 1.089 -3.302 0.430 0.049 -0.050 0.016 -24.7 24.6 -28.6 1.4
H -1.088 -4.386 -0.330 -0.024 -0.082 -0.010 11.0 53.6 -10.4 2.3
H -1.409 -2.710 0.475 -0.040 0.028 0.036 25.0 -24.4 -35.9 1.5
H -1.504 -1.892 -1.775 -0.024 0.040 -0.018 -1.6 -26.0 9.4 0.6
H 0.661 -1.019 1.443 -0.039 -0.006 0.006 -1.2 -8.4 11.8 -0.1

Sum of the work: 54.9 kcal/mol. Energy above the relaxed shape: 54.7 kcal/mol